Calculated bond strengths (isolated molecules, 298.15 K, ±2 kJ/mol)

**COP(=O)(OC)Oc1ccccc1 (dimethoxyphosphoryloxybenzene)**

| bond | radicals formed | bond dissociation enthalpy (kJ/mol) |
| --- | --- | --- |
| C-O | [CH3] (methyl radical) + COP([O])(=O)Oc1ccccc1 | 379.9 |
| O-P | C[O] (methoxy radical) + CO[P](=O)Oc1ccccc1 | 470.2 |
| O-P | CO[P](=O)OC + [O]c1ccccc1 (phenoxy radical) | 382.7 |
| C-O | COP([O])(=O)OC + [c]1ccccc1 (phenyl radical) | 440.3 |
| C-H | [CH2]OP(=O)(OC)Oc1ccccc1 + [H] (hydrogen atom) | 418.5 |
| C-H | COP(=O)(OC)Oc1[c]cccc1 + [H] (hydrogen atom) | 482.7 |
| C-H | COP(=O)(OC)Oc1c[c]ccc1 + [H] (hydrogen atom) | 472.0 |
| C-H | COP(=O)(OC)Oc1cc[c]cc1 + [H] (hydrogen atom) | 474.5 |

**CC(=O)Oc1cscc1C(F)(F)F**

| bond | radicals formed | bond dissociation enthalpy (kJ/mol) |
| --- | --- | --- |
| C-C | [CH3] (methyl radical) + O=[C]Oc1cscc1C(F)(F)F | 401.0 |
| C-O | C[C]=O (acetyl radical) + [O]c1cscc1C(F)(F)F | 310.4 |
| C-O | CC([O])=O + FC(F)(F)c1[c]csc1 | 424.0 |
| C-C | CC(=O)Oc1[c]csc1 + F[C](F)F | 474.1 |
| C-F | CC(=O)Oc1cscc1[C](F)F + [F] (fluorine atom) | 507.1 |
| C-H | [CH2]C(=O)Oc1cscc1C(F)(F)F + [H] (hydrogen atom) | 410.9 |
| C-H | CC(=O)Oc1[c]scc1C(F)(F)F + [H] (hydrogen atom) | 494.5 |
| C-H | CC(=O)Oc1cs[c]c1C(F)(F)F + [H] (hydrogen atom) | 499.5 |